Bond dissociation enthalpies, computed (gas phase, 298.15 K, some bonds left out, ±0.02 eV)

Cc1cccnn1:

bond: radicals formed, bond dissociation enthalpy (eV)
- C-H: Cc1c[c]cnn1 + [H] (hydrogen atom), 4.818
- C-H: Cc1[c]ccnn1 + [H] (hydrogen atom), 4.793
- C-H: Cc1cc[c]nn1 + [H] (hydrogen atom), 4.716
- C-C: [CH3] (methyl radical) + [c]1cccnn1, 4.406
- C-H: [CH2]c1cccnn1 + [H] (hydrogen atom), 3.983

N#Cc1ccc(N2CCCO2)cc1:

- C-C: [C]#N + [c]1ccc(N2CCCO2)cc1, 5.883
- C-H: N#Cc1[c]cc(N2CCCO2)cc1 + [H] (hydrogen atom), 4.958
- C-H: N#Cc1c[c]c(N2CCCO2)cc1 + [H] (hydrogen atom), 4.888
- C-H: N#Cc1ccc(N2C[CH]CO2)cc1 + [H] (hydrogen atom), 4.312
- C-H: N#Cc1ccc(N2CC[CH]O2)cc1 + [H] (hydrogen atom), 4.130
- C-H: N#Cc1ccc(N2[CH]CCO2)cc1 + [H] (hydrogen atom), 3.994
- C-N: N#Cc1cc[c]cc1 + C1C[N]OC1, 3.522

NCC1C(S)C1S(=O)(=O)Nc1c[nH]c(F)c1:

- C-F: NCC1C(S)C1S(=O)(=O)Nc1c[c][nH]c1 + [F] (fluorine atom), 5.594
- C-H: NCC1C(S)C1S(=O)(=O)Nc1[c]c(F)[nH]c1 + [H] (hydrogen atom), 5.271
- C-H: NCC1C(S)C1S(=O)(=O)Nc1[c][nH]c(F)c1 + [H] (hydrogen atom), 4.989
- C-N: [NH]S(=O)(=O)C1C(S)C1CN + Fc1c[c]c[nH]1, 4.779
- C-H: NCC1[C](S(=O)(=O)Nc2c[nH]c(F)c2)C1S + [H] (hydrogen atom), 4.697
- C-H: NC[C]1C(S)C1S(=O)(=O)Nc1c[nH]c(F)c1 + [H] (hydrogen atom), 4.559
- C-H: NCC1[C](S)C1S(=O)(=O)Nc1c[nH]c(F)c1 + [H] (hydrogen atom), 4.414
- N-H: [NH]CC1C(S)C1S(=O)(=O)Nc1c[nH]c(F)c1 + [H] (hydrogen atom), 4.346
- C-C: [CH2]N + O=S(=O)(Nc1c[nH]c(F)c1)C1[CH]C1S, 4.040
- C-H: N[CH]C1C(S)C1S(=O)(=O)Nc1c[nH]c(F)c1 + [H] (hydrogen atom), 4.023
- N-H: NCC1C(S)C1S(=O)(=O)[N]c1c[nH]c(F)c1 + [H] (hydrogen atom), 3.750
- C-N: [NH2] (amino radical) + [CH2]C1C(S)C1S(=O)(=O)Nc1c[nH]c(F)c1, 3.712
- S-H: NCC1C([S])C1S(=O)(=O)Nc1c[nH]c(F)c1 + [H] (hydrogen atom), 3.678
- C-S: NCC1[CH]C1S + O=[S](=O)Nc1c[nH]c(F)c1, 3.653
- C-S: NCC1[CH]C1S(=O)(=O)Nc1c[nH]c(F)c1 + [SH] (sulfanyl radical), 3.607
- N-H: NCC1C(S)C1S(=O)(=O)NC1=C[N]C(F)=C1 + [H] (hydrogen atom), 3.532
- N-S: NCC1C(S)C1[S](=O)=O + [NH]c1c[nH]c(F)c1, 2.700

CC1CC2CCNCC12:

- C-H: CC1[CH]C2CCNCC12 + [H] (hydrogen atom), 4.413
- C-H: [CH2]C1CC2CCNCC12 + [H] (hydrogen atom), 4.406
- C-H: CC1CC2CCNC[C]12 + [H] (hydrogen atom), 4.343
- C-H: C[C]1CC2CCNCC12 + [H] (hydrogen atom), 4.294
- C-H: CC1C[C]2CCNCC21 + [H] (hydrogen atom), 4.284
- C-H: CC1CC2[CH]CNCC12 + [H] (hydrogen atom), 4.263
- N-H: CC1CC2CC[N]CC12 + [H] (hydrogen atom), 4.116
- C-H: CC1CC2C[CH]NCC12 + [H] (hydrogen atom), 4.008
- C-C: [CH3] (methyl radical) + [CH]1CC2CCNCC12, 3.988
- C-H: CC1CC2CCN[CH]C12 + [H] (hydrogen atom), 3.900

CSc1nc(S(C)(=O)=O)co1:

- C-H: CSc1nc(S(C)(=O)=O)[c]o1 + [H] (hydrogen atom), 5.371
- C-H: [CH2]S(=O)(=O)c1coc(SC)n1 + [H] (hydrogen atom), 4.545
- C-H: [CH2]Sc1nc(S(C)(=O)=O)co1 + [H] (hydrogen atom), 4.191
- C-S: C[S] + CS(=O)(=O)c1co[c]n1, 4.143
- C-S: CSc1n[c]co1 + C[S](=O)=O, 3.748
- C-S: CSc1nc([S](=O)=O)co1 + [CH3] (methyl radical), 3.206
- C-S: [CH3] (methyl radical) + CS(=O)(=O)c1coc([S])n1, 3.079

Cc1cncn1C(F)F:

- C-F: Cc1cncn1[CH]F + [F] (fluorine atom), 5.159
- C-H: Cc1[c]ncn1C(F)F + [H] (hydrogen atom), 5.114
- C-H: Cc1cn[c]n1C(F)F + [H] (hydrogen atom), 5.043
- C-C: [CH3] (methyl radical) + FC(F)n1[c]cnc1, 4.910
- C-H: Cc1cncn1[C](F)F + [H] (hydrogen atom), 4.439
- C-H: [CH2]c1cncn1C(F)F + [H] (hydrogen atom), 3.864

CC(C)CC(=O)Cc1ccc(Cl)cc1:

- C-H: CC(C)CC(=O)Cc1c[c]c(Cl)cc1 + [H] (hydrogen atom), 4.962
- C-H: CC(C)CC(=O)Cc1[c]cc(Cl)cc1 + [H] (hydrogen atom), 4.893
- C-H: [CH2]C(C)CC(=O)Cc1ccc(Cl)cc1 + [H] (hydrogen atom), 4.414
- C-C: [CH2]C(=O)CC(C)C + Clc1cc[c]cc1, 4.256
- C-Cl: CC(C)CC(=O)Cc1cc[c]cc1 + [Cl] (chlorine atom), 4.208
- C-H: C[C](C)CC(=O)Cc1ccc(Cl)cc1 + [H] (hydrogen atom), 4.204
- C-H: CC(C)[CH]C(=O)Cc1ccc(Cl)cc1 + [H] (hydrogen atom), 4.001
- C-C: [CH3] (methyl radical) + C[CH]CC(=O)Cc1ccc(Cl)cc1, 3.847
- C-C: [CH2]C(C)C + O=[C]Cc1ccc(Cl)cc1, 3.703
- C-H: CC(C)CC(=O)[CH]c1ccc(Cl)cc1 + [H] (hydrogen atom), 3.642
- C-C: C[CH]C (isopropyl radical) + [CH2]C(=O)Cc1ccc(Cl)cc1, 3.611
- C-C: CC(C)C[C]=O + [CH2]c1ccc(Cl)cc1, 3.101

Fc1ccc(Cl)o1:

- C-F: [F] (fluorine atom) + Clc1cc[c]o1, 5.649
- C-H: Fc1[c]cc(Cl)o1 + [H] (hydrogen atom), 5.292
- C-H: Fc1c[c]c(Cl)o1 + [H] (hydrogen atom), 5.260
- C-Cl: Fc1cc[c]o1 + [Cl] (chlorine atom), 4.392